Bonds broken and formed (computed, gas phase, 298.15 K, bond dissociation enthalpies in kJ/mol, ±2 kJ/mol):

CC(C)N1CCCO1 + ClCl → CCl + CC(Cl)N1CCCO1
Broken: C-C in CC(C)N1CCCO1 357.9, Cl-Cl in ClCl 242.0
Formed: C-Cl in CCl 349.7, C-Cl in CC(Cl)N1CCCO1 344.0
ΔH = 599.9 - 693.7 = -93.8 kJ/mol